## Calculated conformers (isolated molecules, atoms numbered as in the SMILES, hydrogens last, ±0.4 kJ/mol)

### CC(=O)/C=C/C=N/[Si](C)(C)C

{"conformer": "1", "shape": "C1-C2-C4-C5 180°; C4-C5-C6-N7 179°; C6-N7-Si8-C9 -121°", "relative_energy_kj_per_mol": 0.00}
{"conformer": "2", "shape": "C1-C2-C4-C5 0°; C4-C5-C6-N7 -180°; C6-N7-Si8-C9 180°", "relative_energy_kj_per_mol": 1.13}
{"conformer": "3", "shape": "C1-C2-C4-C5 -178°; C4-C5-C6-N7 5°; C6-N7-Si8-C9 180°", "relative_energy_kj_per_mol": 12.19}
{"conformer": "4", "shape": "C1-C2-C4-C5 0°; C4-C5-C6-N7 0°; C6-N7-Si8-C9 -180°", "relative_energy_kj_per_mol": 12.40}

### CC(=O)/C=C/C=N\[Si](C)(C)C

{"conformer": "1", "shape": "C1-C2-C4-C5 0°; C4-C5-C6-N7 -180°; C6-N7-Si8-C9 61°", "relative_energy_kj_per_mol": 0.00}
{"conformer": "2", "shape": "C1-C2-C4-C5 -1°; C4-C5-C6-N7 178°; C6-N7-Si8-C9 -55°", "relative_energy_kj_per_mol": 0.18}
{"conformer": "3", "shape": "C1-C2-C4-C5 179°; C4-C5-C6-N7 179°; C6-N7-Si8-C9 -60°", "relative_energy_kj_per_mol": 1.20}
{"conformer": "4", "shape": "C1-C2-C4-C5 3°; C4-C5-C6-N7 -41°; C6-N7-Si8-C9 -141°", "relative_energy_kj_per_mol": 13.42}

### CC(=O)/C=C\C=N\[Si](C)(C)C

{"conformer": "1", "shape": "C1-C2-C4-C5 -170°; C4-C5-C6-N7 -179°; C6-N7-Si8-C9 121°", "relative_energy_kj_per_mol": 0.00}
{"conformer": "2", "shape": "C1-C2-C4-C5 6°; C4-C5-C6-N7 -178°; C6-N7-Si8-C9 1°", "relative_energy_kj_per_mol": 8.18}
{"conformer": "3", "shape": "C1-C2-C4-C5 -78°; C4-C5-C6-N7 -5°; C6-N7-Si8-C9 1°", "relative_energy_kj_per_mol": 13.24}
{"conformer": "4", "shape": "C1-C2-C4-C5 -84°; C4-C5-C6-N7 2°; C6-N7-Si8-C9 -119°", "relative_energy_kj_per_mol": 13.54}

### CC#CC/C(=N/C)c1ccc(C(F)(F)F)cc1

{"conformer": "1", "shape": "C3-C4-C5-N6 121°; C4-C5-C8-C9 -67°; C10-C11-C12-F13 -26°", "relative_energy_kj_per_mol": 0.00}
{"conformer": "2", "shape": "C3-C4-C5-N6 -121°; C4-C5-C8-C9 -108°; C10-C11-C12-F13 147°", "relative_energy_kj_per_mol": 0.05}
{"conformer": "3", "shape": "C3-C4-C5-N6 128°; C4-C5-C8-C9 120°; C10-C11-C12-F13 -149°", "relative_energy_kj_per_mol": 0.15}
{"conformer": "4", "shape": "C3-C4-C5-N6 -124°; C4-C5-C8-C9 -103°; C10-C11-C12-F13 -88°", "relative_energy_kj_per_mol": 0.17}
{"conformer": "5", "shape": "C3-C4-C5-N6 -121°; C4-C5-C8-C9 -107°; C10-C11-C12-F13 30°", "relative_energy_kj_per_mol": 0.19}

### CC#CC/C(=N\C)c1ccc(C(F)(F)F)cc1

{"conformer": "1", "shape": "C3-C4-C5-N6 -93°; C4-C5-C8-C9 162°; C10-C11-C12-F13 172°", "relative_energy_kj_per_mol": 0.00}
{"conformer": "2", "shape": "C3-C4-C5-N6 91°; C4-C5-C8-C9 19°; C10-C11-C12-F13 139°", "relative_energy_kj_per_mol": 0.01}
{"conformer": "3", "shape": "C3-C4-C5-N6 -94°; C4-C5-C8-C9 -16°; C10-C11-C12-F13 -5°", "relative_energy_kj_per_mol": 0.04}
{"conformer": "4", "shape": "C3-C4-C5-N6 -92°; C4-C5-C8-C9 165°; C10-C11-C12-F13 176°", "relative_energy_kj_per_mol": 0.06}
{"conformer": "5", "shape": "C3-C4-C5-N6 92°; C4-C5-C8-C9 18°; C10-C11-C12-F13 -166°", "relative_energy_kj_per_mol": 0.29}

### CC(C)c1cc(S)cc(N(C)C)c1

{"conformer": "1", "shape": "C1-C2-C4-C5 -63°; C5-C6-S7-H22 -9°; C8-C9-N10-C11 -17°", "relative_energy_kj_per_mol": 0.00}
{"conformer": "2", "shape": "C1-C2-C4-C5 -117°; C5-C6-S7-H22 -12°; C8-C9-N10-C11 -18°", "relative_energy_kj_per_mol": 0.10}
{"conformer": "3", "shape": "C1-C2-C4-C5 -118°; C5-C6-S7-H22 179°; C8-C9-N10-C11 -17°", "relative_energy_kj_per_mol": 0.64}
{"conformer": "4", "shape": "C1-C2-C4-C5 118°; C5-C6-S7-H22 -180°; C8-C9-N10-C11 -118°", "relative_energy_kj_per_mol": 14.81}